# Conformers of CCO[C@@H]1C[C@@H]2[C@@H](CN(C(=O)O[C@@H]3CCCCSC3)[C@H]2CCO)N1, calculated (gas phase, atoms numbered as in the SMILES, hydrogens last, machine-learned potential, ±0.1 kcal/mol)

conformer,shape,ΔE (kcal/mol)
1,C1-C2-O3-C4 173°; C2-O3-C4-C5 -177°; C8-N9-C10-O11 2°; N9-C10-O12-C13 174°; C10-O12-C13-C14 -83°,0.00
2,C1-C2-O3-C4 179°; C2-O3-C4-C5 -179°; C8-N9-C10-O11 -12°; N9-C10-O12-C13 177°; C10-O12-C13-C14 -83°,1.11
3,C1-C2-O3-C4 -69°; C2-O3-C4-C5 -148°; C8-N9-C10-O11 1°; N9-C10-O12-C13 175°; C10-O12-C13-C14 -83°,1.94
4,C1-C2-O3-C4 116°; C2-O3-C4-C5 62°; C8-N9-C10-O11 3°; N9-C10-O12-C13 174°; C10-O12-C13-C14 -154°,2.03
5,C1-C2-O3-C4 -180°; C2-O3-C4-C5 180°; C8-N9-C10-O11 3°; N9-C10-O12-C13 -178°; C10-O12-C13-C14 -156°,2.66